# Conformers of C/C(=C/CC(=O)O)CC(=O)O, calculated (gas phase, atoms numbered as in the SMILES, hydrogens last, ±0.004 eV)

conformer	shape	ΔE (eV)
1	C2-C3-C4-C5 -83°; C3-C4-C5-O6 35°; C4-C5-O7-H18 -177°; C1-C2-C8-C9 -58°; C2-C8-C9-O10 114°; hydrogen bond O11-H···O6 1.82 Å	0.000
2	C2-C3-C4-C5 72°; C3-C4-C5-O6 -99°; C4-C5-O7-H18 -175°; C1-C2-C8-C9 77°; C2-C8-C9-O10 2°	0.047
3	C2-C3-C4-C5 -87°; C3-C4-C5-O6 96°; C4-C5-O7-H18 177°; C1-C2-C8-C9 80°; C2-C8-C9-O10 -86°	0.066
4	C2-C3-C4-C5 90°; C3-C4-C5-O6 -95°; C4-C5-O7-H18 -177°; C1-C2-C8-C9 -92°; C2-C8-C9-O10 -99°	0.071